Computed electron affinities of radicals (isolated molecules, 298.15 K, ±0.02 eV)

radical,anion,electron affinity (eV)
C#Cc1cc([NH])[nH]n1,C#Cc1cc([NH-])[nH]n1,1.894
[CH2]S(=O)c1ccc(S)[nH]1,[CH2-]S(=O)c1ccc(S)[nH]1,2.304
CS(=O)c1ccc([S])[nH]1,CS(=O)c1ccc([S-])[nH]1,2.446
C#CC1=N[N]C(N)=C1,C#Cc1cc(N)[n-]n1,2.526
CS(=O)C1=CC=C(S)[N]1,CS(=O)c1ccc(S)[n-]1,2.752
[C]#Cc1cc(N)[nH]n1,[C-]#Cc1cc(N)[nH]n1,2.982